Geometry, calculated (gas phase, Å, at the energy minimum)

54
C16H30N4O2S2
C 1.51 1.96 -2.29
H 0.57 3.79 0.13
H 0.72 -0.71 2.26
C 0.61 -0.40 1.21
C -1.02 1.85 2.65
H -1.32 -0.22 3.24
H -1.13 2.28 3.65
N 0.46 4.20 1.05
C -1.77 0.52 2.57
C 0.88 -4.01 0.57
N 0.75 1.06 1.10
H -0.48 4.49 1.28
H 0.88 -4.89 -2.07
N 1.09 3.85 -3.46
C -0.09 -4.85 -1.58
C -2.18 -1.53 -1.29
H 0.89 -3.23 1.33
H 1.21 -2.11 -1.04
S 1.46 0.25 -1.96
C -1.90 -0.03 1.15
H 1.43 -0.86 0.67
H -2.77 0.70 2.97
H -1.12 -3.70 -0.11
C 2.11 3.01 -1.61
H -1.49 2.53 1.94
C -0.75 -1.19 -0.84
H 1.71 1.26 0.84
H -0.27 -5.81 -1.11
O 2.55 3.18 1.80
H 0.43 2.04 -4.12
C -0.34 0.06 -1.66
O 0.90 4.06 3.46
S 1.20 3.38 2.24
H -0.66 0.97 -1.15
H -2.82 -0.61 1.08
H 2.11 5.17 -2.21
H -2.83 -0.65 -1.24
C 1.82 4.15 -2.39
H -0.89 -1.90 1.16
H 0.64 -4.96 1.06
H -2.17 -1.88 -2.32
H -0.85 -4.70 -2.35
H 1.88 -4.09 0.16
N 0.93 2.52 -3.39
C 0.47 1.75 2.34
H 0.99 1.30 3.20
C -0.73 -0.92 0.69
C 0.17 -2.37 -1.23
H -2.01 0.82 0.47
H -0.83 0.01 -2.64
C -0.12 -3.72 -0.55
H 2.68 2.94 -0.70
H -2.62 -2.30 -0.66
H 0.09 -2.48 -2.31
SMILES: CC(C)C[C@](C)(CSc1ccn[nH]1)[C@@H]1CCC[C@H](S(N)(=O)=O)NC1

38
C13H17F3N2O2S
S -1.73 2.44 1.08
H 1.50 2.08 -0.70
H -2.19 2.78 -0.13
H 0.69 1.94 2.37
C -0.72 -0.28 -2.66
C -0.23 1.55 0.48
O -1.45 -2.58 -3.18
C 0.50 1.06 1.74
C -1.19 -1.54 -2.31
H 1.20 -1.57 2.33
H 2.95 -1.35 2.27
F -2.07 -1.44 -4.99
H -0.54 0.01 -3.68
H -2.69 -0.86 2.98
H -0.15 0.41 2.32
N -2.47 -0.57 2.04
C 1.83 0.33 1.47
H 1.99 -0.48 3.47
H 1.81 -0.07 0.45
C -1.54 -1.30 1.38
C 3.04 1.26 1.60
H 3.96 0.73 1.38
O -1.09 -2.35 1.80
F -0.03 -2.10 -4.83
H 3.11 1.64 2.62
C 0.62 2.56 -0.27
N -0.45 0.64 -1.73
C -1.19 -0.83 -0.02
F -1.61 -3.54 -5.10
H 0.94 3.34 0.42
C -0.66 0.40 -0.44
H 2.98 2.12 0.93
H 0.07 3.02 -1.09
C -1.29 -2.41 -4.51
C 2.00 -0.84 2.44
C -1.42 -1.81 -0.98
H -2.70 0.36 1.74
H -1.78 -2.79 -0.68
SMILES: CC(C)C[C@](C)(S)c1ncc(OC(F)(F)F)cc1C(N)=O

40
C13H18BrN5O2S
C -0.41 -2.87 -2.58
C 3.27 0.84 1.42
N -1.20 1.76 -1.38
H 1.08 1.13 -0.46
H -0.23 2.85 -0.19
C 0.39 1.98 1.38
Br 5.07 3.74 3.46
C -3.34 1.57 -1.48
N 3.36 1.76 2.45
O 0.54 1.98 2.58
H -2.08 -1.20 1.32
H 0.30 -2.30 -3.18
C 4.55 2.37 2.31
H -2.81 -3.36 -1.56
H 2.60 1.99 3.08
H -3.43 -0.05 -0.10
C -0.14 -1.28 -0.71
N -2.35 2.27 -1.95
H -0.50 -1.12 2.08
C -1.17 -1.97 -1.61
C -2.21 -2.80 -0.86
H 0.14 -3.64 -2.03
H -1.10 -3.38 -3.25
S 1.97 -0.29 1.24
C 0.69 0.77 0.49
H -2.89 -2.20 -0.25
H 0.65 -0.89 -1.37
C -0.58 -0.09 0.19
C -1.22 -0.55 1.50
N 5.26 1.92 1.31
H 4.78 0.38 -0.11
H -1.72 -3.51 -0.19
C 4.46 0.95 0.75
H -1.69 -1.21 -2.20
H 0.33 -2.03 -0.07
N -2.88 0.62 -0.61
H -4.38 1.72 -1.72
C -1.53 0.77 -0.59
H -1.54 0.29 2.11
O -0.04 3.07 0.75
SMILES: CC(C)C[C@](C)(c1nnc[nH]1)[C@H](Sc1cnc(Br)[nH]1)C(=O)O

40
C13H18BrN5O2S
N 1.08 2.25 -2.18
O -3.09 2.45 0.09
H -3.65 2.74 -0.64
H 1.59 -2.95 3.25
C -0.88 1.77 0.62
C -1.86 2.32 -0.41
C 0.33 -1.74 1.97
H -0.54 -1.87 2.62
H 3.35 1.05 -0.20
H -2.28 -1.32 1.35
H 0.42 0.37 2.33
C -2.18 -0.23 1.37
H -1.24 2.09 1.60
N 2.99 1.11 -2.32
H -3.06 0.18 0.88
C 0.26 -2.79 0.87
Br 1.76 1.58 -4.82
H 0.30 -3.78 1.30
C -0.37 -1.06 -2.71
H -2.15 0.11 2.40
H 2.48 -1.84 2.21
N -1.67 -1.12 -2.64
O -1.59 2.62 -1.55
C 0.33 -0.29 1.46
N 0.15 -0.60 -1.55
C -0.89 0.19 0.66
C 2.69 1.36 -1.00
H 1.63 -1.23 3.63
S 0.71 2.66 0.53
H -0.64 -2.72 0.27
C -0.92 -0.36 -0.74
C 1.99 1.64 -2.98
H 0.23 -1.34 -3.56
H 0.16 2.58 -2.41
H 1.12 -2.69 0.20
H 1.25 -0.13 0.89
N -2.02 -0.68 -1.38
C 1.51 2.04 -0.88
H 1.12 -0.41 -1.35
C 1.58 -1.95 2.82
SMILES: CC(C)C[C@](C)(c1nnc[nH]1)[C@@H](Sc1cnc(Br)[nH]1)C(=O)O